Enthalpies of isomers of C5H10N6, computed (isolated molecules, 298.15 K, ±2 kJ/mol)

| isomer | ΔH relative to the lowest isomer listed (kJ/mol) |
| --- | --- |
| CN(C)c1ncnc(NN)n1 | 0.0 |
| NCNNc1cnc(N)nc1 | 51.6 |